## Bond lengths and angles of C[C@@H]1CCNC[C@@H]1/N=C/[C@]12CCNC[C@H]1CNCN2, computed (gas phase, atoms numbered as in the SMILES, hydrogens last)

bond: length (Å)
- C1-C2: 1.526
- C2-C3: 1.532
- C3-C4: 1.527
- C4-N5: 1.461
- N5-C6: 1.456
- C6-C7: 1.531
- C7-N8: 1.450
- N8=C9: 1.266
- C9-C10: 1.513
- C10-C11: 1.544
- C11-C12: 1.521
- C12-N13: 1.466
- N13-C14: 1.471
- C14-C15: 1.520
- C15-C16: 1.532
- C16-N17: 1.461
- N17-C18: 1.442
- C18-N19: 1.462
- C7-C2: 1.535
- C15-C10: 1.541
- N19-C10: 1.468
- C1-H20: 1.089
- C1-H21: 1.090
- C1-H22: 1.087
- C2-H23: 1.094
- C3-H24: 1.093
- C3-H25: 1.094
- C4-H26: 1.092
- C4-H27: 1.090
- N5-H28: 1.013
- C6-H29: 1.091
- C6-H30: 1.091
- C7-H31: 1.103
- C9-H32: 1.103
- C11-H33: 1.094
- C11-H34: 1.092
- C12-H35: 1.089
- C12-H36: 1.093
- N13-H37: 1.010
- C14-H38: 1.091
- C14-H39: 1.097
- C15-H40: 1.092
- C16-H41: 1.091
- C16-H42: 1.091
- N17-H43: 1.014
- C18-H44: 1.088
- C18-H45: 1.099
- N19-H46: 1.015

angle: value (degrees)
- C1-C2-C3: 112.0
- C1-C2-C7: 113.3
- C3-C2-C7: 108.2
- C2-C3-C4: 111.8
- C3-C4-N5: 113.5
- C4-N5-C6: 111.7
- N5-C6-C7: 113.4
- C6-C7-N8: 108.9
- C6-C7-C2: 111.2
- N8-C7-C2: 111.0
- C7-N8-C9: 117.6
- N8-C9-C10: 124.7
- C9-C10-C11: 107.8
- C9-C10-C15: 111.7